## Computed geometry (isolated molecules, Å, at the energy minimum)

### C=C(/C=C\c1ccco1)c1ccco1, C12H10O2

Rotational constants (GHz): 1.122, 0.523, 0.434

24
C=C(/C=C\c1ccco1)c1ccco1 C12H10O2
C 1.538 0.366 0.022
H 0.740 0.676 2.018
C -0.645 -1.795 0.921
H -1.064 -2.475 1.651
C 1.579 2.431 0.879
H 2.557 -0.939 -2.093
H -3.301 1.257 -1.480
C -2.923 0.544 -0.770
H -0.814 0.125 -1.425
O 2.095 1.196 -0.908
H 1.224 -2.684 1.115
H 1.468 3.278 1.532
C -1.604 -0.885 0.337
C 1.989 -1.559 -1.417
C 2.111 2.442 -0.367
C 0.661 -1.897 0.629
C -1.624 -0.044 -0.738
C 1.414 -1.043 -0.319
H 1.887 -2.610 -1.645
C 1.204 1.076 1.135
H 2.525 3.216 -0.987
C -3.600 0.020 0.283
O -2.821 -0.852 0.966
H -4.595 0.158 0.662

### C=C(/C=C/c1ccco1)c1cccs1, C12H10OS

Rotational constants (GHz): 1.405, 0.302, 0.264

24
C=C(/C=C/c1ccco1)c1cccs1 C12H10OS
C 1.004 0.992 2.706
H -2.369 -3.703 1.939
C -1.550 -3.007 2.008
C -0.304 -3.218 2.525
C -0.214 1.739 -4.202
H -0.290 -0.616 -0.807
H 1.443 1.973 2.583
C -0.374 0.636 -3.310
H 0.016 -4.160 2.943
H 1.542 -2.014 2.776
S -1.724 -1.414 1.408
H -0.701 -0.361 -3.547
H -0.391 1.761 -5.262
C 0.519 -2.063 2.436
H 1.039 0.537 3.685
C -0.030 1.086 -2.069
C 0.371 1.016 0.360
C -0.110 -0.996 1.850
O 0.332 2.400 -2.138
C 0.003 0.425 -0.791
C 0.431 0.362 1.664
C 0.214 2.775 -3.439
H 0.467 3.796 -3.657
H 0.676 2.055 0.339

### C=C(/C=C\c1ccco1)c1cccs1, C12H10OS

Rotational constants (GHz): 0.965, 0.487, 0.391

24
C=C(/C=C\c1ccco1)c1cccs1 C12H10OS
H 0.181 -2.074 3.048
C -1.484 0.896 -0.296
H 1.035 0.141 4.173
C -3.459 -0.006 -0.781
H -0.515 -1.168 -2.882
H 2.965 1.461 -1.996
C -1.317 -0.070 -1.247
S 1.711 1.004 1.995
H 3.253 1.725 -0.187
C 0.819 -1.218 1.110
O -2.534 -0.623 -1.554
C 1.062 -0.107 3.125
H -3.376 1.572 0.712
C 1.410 -0.062 0.671
C 2.716 1.214 -0.974
C 0.625 -1.248 2.516
H -0.709 1.506 0.131
C 1.768 0.301 -0.704
C -2.877 0.933 0.006
C -0.211 -0.593 -2.015
H -4.473 -0.339 -0.905
C 1.106 -0.416 -1.815
H 1.773 -0.818 -2.568
H 0.530 -2.012 0.438

### C=C(/C=C\c1cccs1)B(O)O, C8H9BO2S

Rotational constants (GHz): 1.428, 0.580, 0.505

21
C=C(/C=C\c1cccs1)B(O)O C8H9BO2S
H -0.721 -1.841 2.178
H 0.172 1.519 0.496
H -0.450 -1.689 -1.277
C -3.154 1.270 0.369
S -2.889 -0.310 0.965
H -4.156 1.621 0.189
H 1.502 -2.194 1.504
C -0.846 1.161 0.536
C 2.968 -0.411 0.065
B 0.951 -0.348 -1.430
O -0.113 -1.053 -1.911
C -1.978 1.942 0.188
C 1.656 -0.678 -0.063
H -1.923 2.957 -0.171
O 1.480 0.632 -2.214
C -0.313 -1.185 1.418
H 3.522 -0.688 0.954
C 0.950 -1.407 1.003
H 1.012 0.700 -3.049
C -1.176 -0.100 0.972
H 3.506 0.102 -0.720

### C=C(/C=C/c1cccs1)CN, C9H11NS

Rotational constants (GHz): 2.907, 0.395, 0.349

22
C=C(/C=C/c1cccs1)CN C9H11NS
C 0.018 -0.192 1.929
H -1.649 1.360 -4.001
H -1.587 0.123 -1.880
H -0.767 1.672 -1.877
C -0.160 0.064 0.514
C -0.840 0.173 2.938
C 1.485 -0.362 -2.750
C -0.742 0.671 -2.315
H 1.392 -0.141 -3.802
H 1.372 -1.287 4.996
S 1.387 -1.024 2.573
H 2.383 -0.854 -2.405
H -1.078 0.583 0.265
N -0.834 0.812 -3.762
H -1.760 0.705 2.751
H 1.622 -0.795 -0.189
C 0.804 -0.878 4.178
H -0.959 -0.096 -4.192
C 0.703 -0.282 -0.458
C 0.528 -0.010 -1.879
C -0.391 -0.219 4.226
H -0.926 -0.024 5.142

### C=C(/C=C\c1cccs1)CN, C9H11NS

Rotational constants (GHz): 1.845, 0.627, 0.585

22
C=C(/C=C\c1cccs1)CN C9H11NS
C 0.744 0.677 1.562
C -1.598 -2.044 -2.438
H -2.450 0.860 0.213
H -3.089 -0.622 -1.632
C -0.303 -2.369 -2.153
H -1.061 1.874 1.776
H 2.160 1.146 -0.673
C -2.093 -1.036 -1.574
S 0.310 -1.467 -0.832
H -2.170 -2.503 -3.229
H 0.321 -3.100 -2.639
N 1.936 2.006 -0.187
C -0.651 1.029 1.231
C 1.069 -0.488 2.130
C -1.447 0.460 0.311
H 2.097 -0.715 2.377
H 1.055 2.321 -0.574
C 1.778 1.728 1.241
C -1.178 -0.607 -0.641
H 0.320 -1.234 2.356
H 1.509 2.666 1.732
H 2.742 1.419 1.642